Calculated vibrations of CC(=O)[C@]1(N)SCO[C@H]2[C@@H](C#N)OC[C@H]21, C9H12N2O3S (isolated molecules, harmonic)

Vibrational wavenumbers, cm⁻¹: 43, 74, 95, 110, 133, 165, 184, 188, 223, 268, 287, 313, 321, 329, 338, 355, 373, 473, 511, 535, 555, 579, 597, 665, 716, 732, 790, 828, 865, 879, 899, 947, 986, 995, 1009, 1036, 1044, 1072, 1086, 1106, 1142, 1171, 1193, 1233, 1242, 1281, 1287, 1308, 1324, 1331, 1344, 1365, 1382, 1396, 1404, 1416, 1480, 1483, 1492, 1534, 1670, 1759, 2302, 3036, 3037, 3039, 3049, 3053, 3099, 3118, 3124, 3144, 3168, 3504, 3585
Zero-point energy: 557.5 kJ/mol
Entropy at 298.15 K (vibrations below 60 cm^-1 counted as 60): 494.8 J/(mol K)
Rotational constants (GHz): 1.074, 0.396, 0.375